# Tautomeric equilibria (computed, isolated molecules, 298.15 K, ±2 kJ/mol)

tautomer A: tautomer B | ΔH (A to B) (kJ/mol) | ΔG (A to B) (kJ/mol) | B at equilibrium (%)
C=C(O)C=CCC=N: CC(=O)CC=CC=N | -51.2 | -53.6 | >99
CC(O)=CC=CC=N: CC(=O)CC=CC=N | -20.0 | -22.7 | >99
CC(=O)C=CC=CN: CC(=O)CC=CC=N | 16.0 | 14.0 | <1
C=C(O)C=CC=CN: CC(=O)CC=CC=N | -31.7 | -35.7 | >99
CC(=O)C=CC=CNC#N: CC(=O)CC=CC=NC#N | -2.0 | -0.4 | 55
CC(O)=CC=CC=NC#N: CC(=O)CC=CC=NC#N | -14.6 | -17.9 | >99
C=C(O)C=CCC=NC#N: CC(=O)CC=CC=NC#N | -55.7 | -58.9 | >99
CC(=O)C=CCC=NC#N: CC(=O)CC=CC=NC#N | -17.1 | -20.2 | >99
C=C(O)CC=CC=Nc1ccncc1: CC(=O)CC=CC=Nc1ccncc1 | -45.4 | -53.2 | >99
CC(O)=CC=CC=Nc1ccncc1: CC(=O)CC=CC=Nc1ccncc1 | -22.5 | -23.6 | >99
C=C(O)C=CC=CN=c1cc[nH]cc1: CC(=O)CC=CC=Nc1ccncc1 | -84.0 | -87.2 | >99
C=C(O)C=CCC=Nc1ccncc1: CC(=O)CC=CC=Nc1ccncc1 | -52.8 | -56.5 | >99
C=C(O)N=CC=CC(=O)O: CC(=O)N=CC=CC(=O)O | -65.1 | -68.2 | >99
C=C(O)N=CC=CNC(=O)O: CC(=O)NC=CC=NC(=O)O | -73.3 | -76.4 | >99
C=C(O)NC=CC=NC(=O)O: CC(=O)NC=CC=NC(=O)O | -114.7 | -114.5 | >99
CC(O)=NC=CC=NC(=O)O: CC(=O)NC=CC=NC(=O)O | -72.4 | -69.6 | >99
CC(=O)N=CCC=NC(=O)O: CC(=O)NC=CC=NC(=O)O | -81.2 | -78.1 | >99
C=C(O)N=CCC=N[N+](=O)[O-]: CC(=O)NC=CC=N[N+](=O)[O-] | -134.1 | -134.4 | >99
CC(=O)N=CC=CN[N+](=O)[O-]: CC(=O)NC=CC=N[N+](=O)[O-] | -37.6 | -38.0 | >99
CC(O)=NC=CC=N[N+](=O)[O-]: CC(=O)NC=CC=N[N+](=O)[O-] | -74.7 | -73.2 | >99
C=C(O)NC=CC=N[N+](=O)[O-]: CC(=O)NC=CC=N[N+](=O)[O-] | -116.0 | -115.3 | >99
CC(=O)N=NC=CCC(C)(C)C: CC(=O)NN=CC=CC(C)(C)C | -71.3 | -70.7 | >99
C=C(O)NN=CC=CC(C)(C)C: CC(=O)NN=CC=CC(C)(C)C | -95.5 | -97.8 | >99
CC(O)=NN=CC=CC(C)(C)C: CC(=O)NN=CC=CC(C)(C)C | -17.0 | -18.8 | >99
C=C(O)N=NC=CCC(C)(C)C: CC(=O)NN=CC=CC(C)(C)C | -93.3 | -97.3 | >99
C=C(O)OC=CC=N: CC(=O)OC=CC=N | -106.1 | -107.8 | >99